# Conformers, computed (isolated molecules, atoms numbered as in the SMILES, hydrogens last, ±0.1 kcal/mol)

## CO[C@@H](c1ccccc1)C1CC1

conformer: shape, relative energy (kcal/mol)
1: C1-O2-C3-C4 70°; O2-C3-C4-C5 41°; O2-C3-C10-C11 39°, 0.00
2: C1-O2-C3-C4 70°; O2-C3-C4-C5 34°; O2-C3-C10-C11 -157°, 0.07
3: C1-O2-C3-C4 -71°; O2-C3-C4-C5 146°; O2-C3-C10-C11 137°, 1.62

## CO[C@@H](c1ccccc1)[N+](=O)[O-]

1: C1-O2-C3-C4 173°; O2-C3-C4-C5 -152°; O2-C3-N10-O11 -29°, 0.00
2: C1-O2-C3-C4 -40°; O2-C3-C4-C5 96°; O2-C3-N10-O11 157°, 2.25
3: C1-O2-C3-C4 73°; O2-C3-C4-C5 -145°; O2-C3-N10-O11 146°, 3.28

## CO[C@@H](c1ccccc1)c1ccc(Cl)cc1

1: C1-O2-C3-C4 65°; O2-C3-C4-C5 -126°; O2-C3-C10-C11 170°, 0.00
2: C1-O2-C3-C4 67°; O2-C3-C4-C5 52°; O2-C3-C10-C11 23°, 0.03
3: C1-O2-C3-C4 171°; O2-C3-C4-C5 -163°; O2-C3-C10-C11 132°, 0.32
4: C1-O2-C3-C4 -51°; O2-C3-C4-C5 93°; O2-C3-C10-C11 -174°, 2.47